# Vibrations (calculated, isolated molecules, harmonic)

## CS[C@]1(C(C)(C)C)NCS[C@H]2NCC[C@@H]21, C11H22N2S2

Vibrational wavenumbers, cm⁻¹: 44, 75, 92, 116, 136, 169, 181, 193, 220, 237, 254, 270, 278, 296, 309, 327, 355, 366, 375, 392, 414, 434, 440, 464, 551, 566, 622, 669, 697, 733, 747, 789, 806, 846, 894, 917, 946, 948, 952, 958, 967, 967, 979, 998, 1014, 1031, 1042, 1072, 1086, 1108, 1118, 1139, 1168, 1218, 1238, 1247, 1257, 1264, 1269, 1294, 1302, 1315, 1330, 1340, 1342, 1352, 1373, 1396, 1401, 1427, 1461, 1468, 1475, 1486, 1490, 1492, 1497, 1500, 1508, 1513, 1519, 1532, 1534, 3027, 3035, 3040, 3044, 3050, 3054, 3061, 3067, 3076, 3100, 3111, 3112, 3114, 3119, 3131, 3132, 3137, 3145, 3148, 3154, 3478, 3558
Zero-point energy: 858 kJ/mol
Entropy at 298.15 K (vibrations below 60 cm^-1 counted as 60): 526.4 J/(mol K)
Rotational constants (GHz): 0.655, 0.433, 0.382

## CS[C@]1(C(C)(C)C)NCS[C@@H]2NCC[C@H]21, C11H22N2S2

Vibrational wavenumbers, cm⁻¹: 57, 76, 113, 136, 145, 188, 198, 221, 223, 238, 255, 268, 272, 280, 309, 316, 329, 357, 372, 392, 409, 430, 446, 479, 535, 565, 640, 662, 709, 722, 740, 768, 831, 846, 882, 901, 924, 944, 949, 954, 969, 978, 981, 996, 1023, 1041, 1048, 1066, 1100, 1109, 1123, 1151, 1161, 1202, 1237, 1240, 1248, 1268, 1282, 1285, 1292, 1309, 1327, 1351, 1363, 1367, 1385, 1400, 1408, 1434, 1460, 1475, 1481, 1485, 1492, 1495, 1496, 1500, 1512, 1514, 1522, 1530, 1534, 3004, 3034, 3041, 3045, 3046, 3049, 3075, 3081, 3085, 3094, 3099, 3112, 3115, 3129, 3131, 3136, 3139, 3141, 3144, 3154, 3527, 3546
Zero-point energy: 859 kJ/mol
Entropy at 298.15 K (vibrations below 60 cm^-1 counted as 60): 521.5 J/(mol K)
Rotational constants (GHz): 0.633, 0.431, 0.397

## CS[C@]1(C(C)(C)C)NCS[C@@H]2NCC[C@@H]21, C11H22N2S2

Vibrational wavenumbers, cm⁻¹: 51, 79, 104, 121, 140, 156, 168, 198, 203, 218, 237, 272, 277, 298, 301, 314, 342, 350, 366, 378, 423, 432, 461, 484, 558, 609, 636, 655, 710, 732, 736, 778, 806, 835, 862, 897, 906, 946, 950, 952, 966, 977, 983, 988, 1014, 1033, 1039, 1058, 1083, 1113, 1133, 1148, 1175, 1210, 1240, 1248, 1256, 1262, 1274, 1284, 1286, 1302, 1311, 1329, 1357, 1368, 1387, 1402, 1405, 1432, 1444, 1466, 1476, 1483, 1486, 1489, 1492, 1502, 1504, 1512, 1521, 1530, 1536, 3031, 3035, 3038, 3042, 3056, 3065, 3083, 3086, 3089, 3099, 3108, 3112, 3117, 3124, 3125, 3131, 3136, 3139, 3140, 3168, 3543, 3544
Zero-point energy: 858 kJ/mol
Entropy at 298.15 K (vibrations below 60 cm^-1 counted as 60): 527.5 J/(mol K)
Rotational constants (GHz): 0.698, 0.416, 0.388

## FC(F)(F)O[C@H]1C=CCCC1, C7H9F3O

Vibrational wavenumbers, cm⁻¹: 40, 70, 84, 190, 229, 247, 355, 400, 444, 478, 495, 553, 611, 634, 670, 732, 743, 846, 855, 904, 911, 950, 996, 1009, 1038, 1074, 1086, 1123, 1161, 1179, 1191, 1262, 1268, 1289, 1324, 1362, 1384, 1386, 1400, 1407, 1440, 1479, 1489, 1502, 1705, 3016, 3036, 3049, 3075, 3083, 3101, 3114, 3162, 3186
Zero-point energy: 412 kJ/mol
Entropy at 298.15 K (vibrations below 60 cm^-1 counted as 60): 409.6 J/(mol K)
Rotational constants (GHz): 2.421, 0.655, 0.601

## C1CN[C@H]2CCC[C@@H]2OC1, C8H15NO

Vibrational wavenumbers, cm⁻¹: 50, 113, 152, 186, 279, 334, 345, 370, 456, 506, 547, 603, 634, 771, 793, 803, 833, 896, 925, 942, 968, 977, 1004, 1040, 1052, 1090, 1116, 1137, 1144, 1181, 1188, 1204, 1219, 1258, 1272, 1283, 1287, 1305, 1321, 1327, 1333, 1343, 1378, 1389, 1403, 1416, 1438, 1486, 1492, 1496, 1502, 1503, 1517, 1524, 2927, 2964, 2999, 3000, 3043, 3050, 3062, 3072, 3079, 3084, 3094, 3100, 3109, 3126, 3523
Zero-point energy: 600 kJ/mol
Entropy at 298.15 K (vibrations below 60 cm^-1 counted as 60): 389.3 J/(mol K)
Rotational constants (GHz): 2.345, 1.147, 0.836

## O=S(=O)(N[C@H]1CNc2nsnc21)c1ccccc1F, C10H9FN4O2S2

Vibrational wavenumbers, cm⁻¹: 19, 39, 44, 83, 93, 142, 167, 186, 226, 265, 276, 293, 322, 347, 374, 452, 458, 462, 499, 510, 529, 548, 549, 579, 580, 592, 626, 706, 728, 733, 770, 773, 784, 795, 810, 841, 865, 881, 900, 941, 974, 1005, 1024, 1050, 1062, 1098, 1127, 1148, 1170, 1176, 1209, 1249, 1252, 1254, 1294, 1304, 1328, 1328, 1392, 1408, 1439, 1466, 1488, 1500, 1515, 1531, 1626, 1633, 1652, 3035, 3138, 3141, 3196, 3209, 3218, 3222, 3549, 3617
Zero-point energy: 519 kJ/mol
Entropy at 298.15 K (vibrations below 60 cm^-1 counted as 60): 526.1 J/(mol K)
Rotational constants (GHz): 0.458, 0.339, 0.239